Geometry (calculated, gas phase, Å, at the energy minimum)

44
C14H20N4O5S
C 3.72 -2.63 -0.25
H 0.28 3.34 -0.62
H -3.76 0.81 2.41
C 1.58 -1.58 -1.10
H 0.50 -1.63 -1.00
H -2.25 3.74 -1.43
C -1.17 1.47 0.36
C -2.05 1.60 -0.85
C 2.19 -2.69 -0.24
H -2.80 -1.16 -0.22
C -1.95 0.80 1.52
H 2.08 -3.43 1.88
H 1.81 -1.82 -2.14
H -3.68 1.74 0.94
C -2.70 0.52 -1.54
C 2.09 -0.15 -0.82
H -3.36 -1.46 -1.87
H -1.58 3.29 1.47
H 4.14 -3.46 0.31
H 0.06 2.64 1.66
H 4.06 -2.70 -1.28
O -0.34 3.79 -0.02
C 0.99 0.89 -0.73
N -3.23 1.18 1.64
C -0.73 2.85 0.93
C 1.65 -2.73 1.16
O -3.29 2.35 -2.53
H -1.63 -1.32 -1.53
H 1.92 -3.65 -0.71
H 2.35 -0.16 1.34
H -0.40 -1.45 2.88
N 0.68 -1.98 1.48
O 0.27 -2.14 2.79
N -0.04 0.59 0.10
C -2.47 2.70 -1.53
C 2.95 -0.01 0.45
H 2.71 0.18 -1.65
O 1.09 1.96 -1.33
O -1.41 0.04 2.30
H 3.36 1.00 0.48
C -2.62 -0.94 -1.28
N -3.43 0.96 -2.53
S 4.39 -1.11 0.49
H 0.03 -0.26 0.65

Structure: Cc1nocc1[C@](CO)(NC(=O)[C@H]1CSC[C@@H](/C=N/O)C1)C(N)=O